**Calculated isomers (isolated molecules, 298.15 K)**

C11H7ClFN5S (±0.3 kcal/mol):

isomer: enthalpy above the lowest of these (kcal/mol)
C#Cc1nccnc1S[C@H](Cl)/N=C(\F)c1ncc[nH]1: 0.0
C#Cc1nccnc1S[C@H](Cl)/N=C(/F)c1ncc[nH]1: 2.4

C12H21NO (±0.6 kcal/mol):

C1CC[C@H]2[C@H](C1)C[C@H]1OCNCC[C@@H]21: 0.0
C1CC[C@]23NCCC[C@H]2COC[C@@H]3C1: 2.2
C1CCN[C@]23CCC[C@H]2OC[C@@H]3CC1: 9.7
C1CCC(O[C@H]2NCC[C@@H]3CC[C@@H]32)C1: 21.3

C8H11FO2 (±0.5 kcal/mol):

O=C(O)CC1=CCC[C@H]1CF: 0.0
CC(=O)OC1=CCC[C@H]1CF: 10.0

C10H15N5O5 (±0.9 kcal/mol):

CO[C@H]1[C@H](C(=O)c2nnn[nH]2)[C@H](O)CCN[C@@H]1C(=O)O: 0.0
O=[N+]([O-])[C@H]1CCC[C@H]2ONC[C@H]2[C@@H]1OCc1nnno1: 121.4

C10H8N2OS (±0.2 kcal/mol):

N#Cc1ccc(/C=N/C(=O)CS)cc1: 0.0
N#Cc1ccc(/C=N\C(=O)CS)cc1: 3.2

C10H12N2O2S (±0.2 kcal/mol):

C/N=C(/CSC)c1ccc([N+](=O)[O-])cc1: 0.0
C/N=C(\CSC)c1ccc([N+](=O)[O-])cc1: 0.0

C10H14ClN3O3 (±0.3 kcal/mol):

COC(=O)[C@H]1C[C@@H]([C@H](O)n2cncn2)C[C@H]1Cl: 0.0
COC(=O)[C@H]1C[C@H]([C@@H](O)n2cncn2)C[C@@H]1Cl: 1.7
COC(=O)[C@H]1C[C@H]([C@@H](O)n2cncn2)C[C@H]1Cl: 1.9
COC(=O)[C@H]1C[C@H]([C@H](O)n2cncn2)C[C@H]1Cl: 2.2

C6H6N2O (±0.19 kcal/mol):

O/N=C/c1cccnc1: 0.0
O/N=C\c1cccnc1: 1.8